# Tautomeric equilibria, calculated (gas phase, 298.15 K, machine-learned potential, ±1.4 kJ/mol)

| tautomer A | tautomer B | ΔH (A to B) (kJ/mol) | ΔG (A to B) (kJ/mol) |
| --- | --- | --- | --- |
| Cc1cccnc1N | Cc1ccc[nH]c1=N | 54 | 54 |
| C=C(O)CC#CC | CC#CC=C(C)O | -36 | -36 |
| C=C(O)CC#CC | CC#CCC(C)=O | -47 | -50 |